# Conformers (calculated, isolated molecules, atoms numbered as in the SMILES, hydrogens last, from a machine-learned potential, ±0.1 kcal/mol)

## C=Cc1cccc2ccc(N(C)C)cc12

{"conformer": "1", "shape": "C1-C2-C3-C4 -39°; C9-C10-N11-C12 52°", "energy_above_the_lowest_kcal_per_mol": 0.00}
{"conformer": "2", "shape": "C1-C2-C3-C4 -39°; C9-C10-N11-C12 169°", "energy_above_the_lowest_kcal_per_mol": 0.17}
{"conformer": "3", "shape": "C1-C2-C3-C4 -39°; C9-C10-N11-C12 -25°", "energy_above_the_lowest_kcal_per_mol": 0.21}

## C=Cc1cccc2ccc(NC(C)=O)cc12

{"conformer": "1", "shape": "C1-C2-C3-C4 36°; C9-C10-N11-C12 174°; C10-N11-C12-C13 -177°", "energy_above_the_lowest_kcal_per_mol": 0.00}
{"conformer": "2", "shape": "C1-C2-C3-C4 39°; C9-C10-N11-C12 1°; C10-N11-C12-C13 178°", "energy_above_the_lowest_kcal_per_mol": 0.71}
{"conformer": "3", "shape": "C1-C2-C3-C4 -40°; C9-C10-N11-C12 7°; C10-N11-C12-C13 175°", "energy_above_the_lowest_kcal_per_mol": 0.73}
{"conformer": "4", "shape": "C1-C2-C3-C4 40°; C9-C10-N11-C12 -136°; C10-N11-C12-C13 1°", "energy_above_the_lowest_kcal_per_mol": 2.61}

## C=Cc1cccc2ccc(OC)cc12

{"conformer": "1", "shape": "C1-C2-C3-C4 39°; C9-C10-O11-C12 -180°", "energy_above_the_lowest_kcal_per_mol": 0.00}
{"conformer": "2", "shape": "C1-C2-C3-C4 38°; C9-C10-O11-C12 -2°", "energy_above_the_lowest_kcal_per_mol": 1.76}

## C=Cc1cccc2ccc(S(C)(=O)=O)cc12

{"conformer": "1", "shape": "C1-C2-C3-C4 37°; C9-C10-S11-C12 -80°", "energy_above_the_lowest_kcal_per_mol": 0.00}
{"conformer": "2", "shape": "C1-C2-C3-C4 37°; C9-C10-S11-C12 81°", "energy_above_the_lowest_kcal_per_mol": 0.18}